## Computed enthalpies of homolysis of C=CCOC(=O)CC=O (gas phase, 298.15 K, machine-learned potential, ±2 kJ/mol)

bond: radicals formed | enthalpy of homolysis (kJ/mol)
C-H: [CH]=CCOC(=O)CC=O + hydrogen atom, [H] | 466.2
C-H: C=[C]COC(=O)CC=O + hydrogen atom, [H] | 459.6
C-O: C=CC[O] + O=[C]CC=O | 420.3
C-C: vinyl radical, [CH]=C + [CH2]OC(=O)CC=O | 418.0
C-H: C=CCOC(=O)[CH]C=O + hydrogen atom, [H] | 380.4
C-H: C=CCOC(=O)C[C]=O + hydrogen atom, [H] | 376.6
C-C: C=CCO[C]=O + [CH2]C=O | 353.3
C-H: C=C[CH]OC(=O)CC=O + hydrogen atom, [H] | 350.7
C-C: [CH2]C(=O)OCC=C + formyl radical, [CH]=O | 325.8
C-O: allyl radical, [CH2]C=C + [O]C(=O)CC=O | 316.5